Electron affinities of radicals (computed, isolated molecules, 298.15 K, machine-learned potential, ±1.8 kJ/mol):

radical: anion; electron affinity (kJ/mol)
[O]CCC=CBr: [O-]CCC=CBr; 211
[CH2]C(=O)OC=CC#N: [CH2-]C(=O)OC=CC#N; 270
[O]B(O)C=CBr: [O-]B(O)C=CBr; 337